Conformers, computed (gas phase, atoms numbered as in the SMILES, hydrogens last, ±0.1 kcal/mol)

**N/C=C\C=C\CCl**

conformer	shape	energy above the lowest (kcal/mol)
1	H8-N1-C2-C3 23°; C2-C3-C4-C5 -179°; C4-C5-C6-Cl7 -115°	0.00
2	H8-N1-C2-C3 -154°; C2-C3-C4-C5 -30°; C4-C5-C6-Cl7 -115°	0.66
3	H8-N1-C2-C3 155°; C2-C3-C4-C5 -179°; C4-C5-C6-Cl7 -2°	0.78
4	H8-N1-C2-C3 -22°; C2-C3-C4-C5 -27°; C4-C5-C6-Cl7 114°	1.25

**N/C=C/C=C\CO**

conformer	shape	energy above the lowest (kcal/mol)
1	H8-N1-C2-C3 -153°; C2-C3-C4-C5 180°; C4-C5-C6-O7 -119°; C5-C6-O7-H16 51°	0.00
2	H8-N1-C2-C3 18°; C2-C3-C4-C5 -178°; C4-C5-C6-O7 -64°; C5-C6-O7-H16 -39°	0.60
3	H8-N1-C2-C3 153°; C2-C3-C4-C5 178°; C4-C5-C6-O7 62°; C5-C6-O7-H16 39°	0.65
4	H8-N1-C2-C3 19°; C2-C3-C4-C5 -180°; C4-C5-C6-O7 -131°; C5-C6-O7-H16 -171°	1.44
5	H8-N1-C2-C3 19°; C2-C3-C4-C5 -179°; C4-C5-C6-O7 -12°; C5-C6-O7-H16 179°	2.62

**N/C=C\C=C/CO**

conformer	shape	energy above the lowest (kcal/mol)
1	H8-N1-C2-C3 23°; C2-C3-C4-C5 -176°; C4-C5-C6-O7 -118°; C5-C6-O7-H16 53°	0.00
2	H8-N1-C2-C3 9°; C2-C3-C4-C5 42°; C4-C5-C6-O7 -104°; C5-C6-O7-H16 -53°; hydrogen bond N1-H···O7 2.04 Å	0.24
3	H8-N1-C2-C3 -153°; C2-C3-C4-C5 -62°; C4-C5-C6-O7 104°; C5-C6-O7-H16 -75°	0.30
4	H8-N1-C2-C3 20°; C2-C3-C4-C5 -50°; C4-C5-C6-O7 109°; C5-C6-O7-H16 173°; hydrogen bond N1-H···O7 2.07 Å	0.86
5	H8-N1-C2-C3 -156°; C2-C3-C4-C5 176°; C4-C5-C6-O7 65°; C5-C6-O7-H16 37°	1.00

**N/C=C/C=C/Cl**

conformer	shape	energy above the lowest (kcal/mol)
1	H7-N1-C2-C3 -19°; C2-C3-C4-C5 -180°	0.00
2	H7-N1-C2-C3 14°; C2-C3-C4-C5 -36°	2.69